Reaction thermochemistry (computed, gas phase, 298.15 K, from a machine-learned potential, ±0.7 kcal/mol)

reaction	reaction enthalpy (kcal/mol)	ΔG (kcal/mol)
COC(=O)c1nc(O)co1 + ClCl ⇌ COC(=O)c1nc(O)c(Cl)o1 + Cl	-24.2	-23.8
COC(=O)c1nc(O)co1 + O ⇌ CO + O=C(O)c1nc(O)co1	5.2	4.3
COC(=O)c1nc(OC(C)=O)co1 + O ⇌ CC(=O)O + COC(=O)c1nc(O)co1	-2.4	-4.0
COC(=O)c1nc(OC(C)=O)co1 + O[N+](=O)[O-] ⇌ COC(=O)c1nc(OC(C)=O)c([N+](=O)[O-])o1 + O	-19.1	-17.6